## Heats of reaction, calculated (gas phase, 298.15 K, from a machine-learned potential, ±0.6 kcal/mol)

reaction: type | reaction enthalpy (kcal/mol) | ΔG (kcal/mol)
- CC(=N)OCC(F)(F)F + chlorine, ClCl ⇌ N=C(CCl)OCC(F)(F)F + hydrogen chloride, Cl: chlorination of a saturated carbon | -25.3 | -24.5